Reaction energies (calculated, isolated molecules, 298.15 K, machine-learned potential, ±2 kJ/mol)

reaction: heat of reaction (kJ/mol)
NC(=O)CN=C=S → N#CCN=C=S + water (O): 99.7
hydrogen cyanide (C#N) + CCN=C=S → N#CCN=C=S + methane (C): -5.1
acetonitrile (CC#N) + CN=C=S → N#CCN=C=S + methane (C): 20.9
N#CC(Cl)N=C=S + hydrogen chloride (Cl) → N#CCN=C=S + chlorine (ClCl): 94.5
NC(=O)C(Cl)N=C=S + hydrogen chloride (Cl) → NC(=O)CN=C=S + chlorine (ClCl): 101.7
acetamide (CC(N)=O) + CN=C=S → NC(=O)CN=C=S + methane (C): -11.8
CCN=C=S + formamide (NC=O) → NC(=O)CN=C=S + methane (C): -28.6
ammonia (N) + O=C(O)CN=C=S → NC(=O)CN=C=S + water (O): -13.6
NC(Cl)CN=C=S + hydrogen chloride (Cl) → NCCN=C=S + chlorine (ClCl): 140.0
NCC(Cl)N=C=S + hydrogen chloride (Cl) → NCCN=C=S + chlorine (ClCl): 122.0
CCN=C=S + methylamine (CN) → NCCN=C=S + methane (C): -24.4
ethylamine (CCN) + CN=C=S → NCCN=C=S + methane (C): -24.6
N#CC(O)CN=C=S → O=CCN=C=S + hydrogen cyanide (C#N): 57.5
O=C(O)CN=C=S + water (O) → O=CCN=C=S + hydrogen peroxide (OO): 366.6
CN=CCN=C=S + water (O) → O=CCN=C=S + methylamine (CN): 24.2
OCCN=C=S → O=CCN=C=S + hydrogen ([H][H]): 84.0
formaldehyde (C=O) + CCN=C=S → O=CCN=C=S + methane (C): -30.6
O=CC(Cl)N=C=S + hydrogen chloride (Cl) → O=CCN=C=S + chlorine (ClCl): 107.7
acetaldehyde (CC=O) + CN=C=S → O=CCN=C=S + methane (C): -3.6
ON=CCN=C=S + water (O) → O=CCN=C=S + hydroxylamine (NO): 54.1
O=[N+]([O-])C(Cl)N=C=S + hydrogen chloride (Cl) → O=[N+]([O-])CN=C=S + chlorine (ClCl): 98.9
NCN=C=S + 2 water (O) → O=[N+]([O-])CN=C=S + 3 hydrogen ([H][H]): 463.1
OC(Cl)CCN=C=S + hydrogen chloride (Cl) → OCCCN=C=S + chlorine (ClCl): 143.2
OCC(Cl)CN=C=S + hydrogen chloride (Cl) → OCCCN=C=S + chlorine (ClCl): 128.8
O=CCCN=C=S + hydrogen ([H][H]) → OCCCN=C=S: -73.6
CCN=C=S + ethanol (CCO) → OCCCN=C=S + methane (C): -11.3
1-propanol (CCCO) + CN=C=S → OCCCN=C=S + methane (C): -19.8
C=CCN=C=S + water (O) → OCCCN=C=S: -39.9